# Bond lengths and angles (calculated, gas phase, atoms numbered as in the SMILES, hydrogens last)

## NC(=O)/C=C\OCC1CC1

bond: length (Å)
N1-C2: 1.358
C2=O3: 1.221
C2-C4: 1.481
C4=C5: 1.338
C5-O6: 1.354
O6-C7: 1.432
C7-C8: 1.490
C8-C9: 1.503
C9-C10: 1.502
C10-C8: 1.501
N1-H11: 1.003
N1-H12: 1.002
C4-H13: 1.078
C5-H14: 1.084
C7-H15: 1.094
C7-H16: 1.093
C8-H17: 1.081
C9-H18: 1.078
C9-H19: 1.080
C10-H20: 1.080
C10-H21: 1.078

angle: value (degrees)
N1-C2-O3: 122.3
N1-C2-C4: 117.2
O3-C2-C4: 120.5
C2-C4-C5: 128.3
C4-C5-O6: 123.8
C5-O6-C7: 114.9
O6-C7-C8: 108.5
C7-C8-C9: 118.1
C7-C8-C10: 118.6
C9-C8-C10: 60.0
C8-C9-C10: 60.0
C9-C10-C8: 60.1

## N#CC[C@H]1C=C([C@H]2CO2)C1

bond: length (Å)
N1#C2: 1.156
C2-C3: 1.464
C3-C4: 1.528
C4-C5: 1.514
C5=C6: 1.342
C6-C7: 1.463
C7-C8: 1.466
C8-O9: 1.425
C6-C10: 1.514
C10-C4: 1.564
O9-C7: 1.437
C3-H11: 1.090
C3-H12: 1.090
C4-H13: 1.091
C5-H14: 1.081
C7-H15: 1.084
C8-H16: 1.082
C8-H17: 1.082
C10-H18: 1.090
C10-H19: 1.088

angle: value (degrees)
N1-C2-C3: 178.5
C2-C3-C4: 112.1
C3-C4-C5: 117.2
C3-C4-C10: 116.2
C5-C4-C10: 86.1
C4-C5-C6: 93.9
C5-C6-C7: 134.4
C5-C6-C10: 94.6
C7-C6-C10: 131.0
C6-C7-C8: 120.5
C6-C7-O9: 115.5
C8-C7-O9: 58.8
C7-C8-O9: 59.6
C8-O9-C7: 61.6

## N#CC[C@H]1C=C([C@@H]2CO2)C1

bond: length (Å)
N1#C2: 1.156
C2-C3: 1.463
C3-C4: 1.525
C4-C5: 1.514
C5=C6: 1.342
C6-C7: 1.464
C7-C8: 1.466
C8-O9: 1.424
C6-C10: 1.515
C10-C4: 1.563
O9-C7: 1.437
C3-H11: 1.091
C3-H12: 1.090
C4-H13: 1.090
C5-H14: 1.081
C7-H15: 1.084
C8-H16: 1.082
C8-H17: 1.083
C10-H18: 1.090
C10-H19: 1.090

angle: value (degrees)
N1-C2-C3: 177.9
C2-C3-C4: 111.3
C3-C4-C5: 116.1
C3-C4-C10: 114.7
C5-C4-C10: 86.2
C4-C5-C6: 93.8
C5-C6-C7: 134.4
C5-C6-C10: 94.5
C7-C6-C10: 131.1
C6-C7-C8: 120.8
C6-C7-O9: 115.4
C8-C7-O9: 58.7
C7-C8-O9: 59.6
C8-O9-C7: 61.6

## COCC(=O)O[C@H](C)Cc1ccccc1

bond: length (Å)
C1-O2: 1.417
O2-C3: 1.392
C3-C4: 1.518
C4=O5: 1.200
C4-O6: 1.347
O6-C7: 1.444
C7-C8: 1.510
C7-C9: 1.526
C9-C10: 1.504
C10:C11: 1.394
C11:C12: 1.392
C12:C13: 1.390
C13:C14: 1.392
C14:C15: 1.389
C15:C10: 1.395
C1-H16: 1.090
C1-H17: 1.094
C1-H18: 1.086
C3-H19: 1.090
C3-H20: 1.097
C7-H21: 1.089
C8-H22: 1.088
C8-H23: 1.089
C8-H24: 1.089
C9-H25: 1.092
C9-H26: 1.092
C11-H27: 1.083
C12-H28: 1.081
C13-H29: 1.081
C14-H30: 1.081
C15-H31: 1.083

angle: value (degrees)
C1-O2-C3: 112.3
O2-C3-C4: 113.3
C3-C4-O5: 125.5
C3-C4-O6: 109.2
O5-C4-O6: 125.3
C4-O6-C7: 117.0
O6-C7-C8: 107.4
O6-C7-C9: 107.8
C8-C7-C9: 112.6
C7-C9-C10: 112.7
C9-C10-C11: 120.5
C9-C10-C15: 120.8
C11-C10-C15: 118.6
C10-C11-C12: 120.8

## OB(O)c1c(NCc2nnns2)nnnc1C(F)(F)F

bond: length (Å)
O1-B2: 1.365
B2-O3: 1.349
B2-C4: 1.584
C4:C5: 1.419
C5-N6: 1.347
N6-C7: 1.449
C7-C8: 1.501
C8:N9: 1.310
N9:N10: 1.358
N10:N11: 1.278
N11:S12: 1.676
C5:N13: 1.349
N13:N14: 1.314
N14:N15: 1.312
N15:C16: 1.341
C16-C17: 1.518
C17-F18: 1.355
C17-F19: 1.312
C17-F20: 1.337
C16:C4: 1.382
S12:C8: 1.698
O1-H21: 0.961
O3-H22: 0.959
N6-H23: 1.007
C7-H24: 1.086
C7-H25: 1.087

angle: value (degrees)
O1-B2-O3: 117.9
O1-B2-C4: 115.9
O3-B2-C4: 126.1
B2-C4-C5: 121.5
B2-C4-C16: 127.0
C5-C4-C16: 111.5
C4-C5-N6: 123.0
C4-C5-N13: 121.9
N6-C5-N13: 115.1
C5-N6-C7: 121.9
N6-C7-C8: 113.2
C7-C8-N9: 121.3
C7-C8-S12: 127.2
N9-C8-S12: 111.6

## CC(=O)Nc1c[nH]c2cc(C#N)ccc12

bond: length (Å)
C1-C2: 1.508
C2=O3: 1.217
C2-N4: 1.366
N4-C5: 1.396
C5:C6: 1.371
C6:N7: 1.380
N7:C8: 1.366
C8:C9: 1.390
C9:C10: 1.390
C10-C11: 1.433
C11#N12: 1.159
C10:C13: 1.412
C13:C14: 1.379
C14:C15: 1.401
C15:C5: 1.430
C15:C8: 1.414
C1-H16: 1.089
C1-H17: 1.085
C1-H18: 1.088
N4-H19: 1.003
C6-H20: 1.072
N7-H21: 1.001
C9-H22: 1.080
C13-H23: 1.080
C14-H24: 1.082

angle: value (degrees)
C1-C2-O3: 122.8
C1-C2-N4: 115.0
O3-C2-N4: 122.2
C2-N4-C5: 124.7
N4-C5-C6: 128.7
N4-C5-C15: 123.7
C6-C5-C15: 107.6
C5-C6-N7: 108.5
C6-N7-C8: 109.7
N7-C8-C9: 130.3
N7-C8-C15: 107.6
C9-C8-C15: 122.1
C8-C9-C10: 117.2
C9-C10-C11: 119.2